# Isomers, computed (gas phase, 298.15 K)

## C8H17ClN2O3S (±1 kJ/mol)

isomer                                       ΔH relative to the lowest isomer listed (kJ/mol)
CO[C@@H]1CCCN[C@@H](S(N)(=O)=O)[C@@H](Cl)C1  0.0
CO[C@@H]1CCCN[C@H](S(N)(=O)=O)[C@@H](Cl)C1   2.3
CO[C@@H]1CCCN[C@H](S(N)(=O)=O)[C@H](Cl)C1    7.1
CO[C@@H]1CCCN[C@@H](S(N)(=O)=O)[C@H](Cl)C1   12.3

## C11H15N5O2 (±3 kJ/mol)

isomer                                        ΔH relative to the lowest isomer listed (kJ/mol)
CN(C)C(=O)[C@@H]1CNc2nc(C(N)=O)ncc2C1         0.0
CCOc1c(C(=O)Nc2ccc[nH]2)n[nH]c1NC             190.9
O=C(O)c1ccc(/N=C/[C@@]23NCNC[C@@H]2CN3)[nH]1  201.0
CNc1occ(CC(=O)n2cncn2)c1N(C)C                 267.6
O=C(N[C@@H]1CCCC[C@H]1/C=N/O)c1ccnnn1         363.8

## C9H17NO2 (±2 kJ/mol)

isomer                    ΔH relative to the lowest isomer listed (kJ/mol)
NC[C@@H](CC(=O)O)CC1CCC1  0.0
NC[C@@H](CCC(=O)O)C1CCC1  2.7
CC(=O)N[C@@H](CO)CC1CCC1  12.8
CC(=O)OC[C@@H](CN)C1CCC1  28.6

## C11H19BFN7O4 (±1.4 kJ/mol)

isomer                                                      ΔH relative to the lowest isomer listed (kJ/mol)
CO[C@@]1(C(N)N)[C@@H](/C=C\Cc2nc(F)nc(NO)n2)[C@@]1(N)B(O)O  0.0
CO[C@@]1(C(N)N)[C@@H](/C=C/Cc2nc(F)nc(NO)n2)[C@@]1(N)B(O)O  18.8
CO[C@@]1(C(N)N)[C@H](/C=C/Cc2nc(F)nc(NO)n2)[C@@]1(N)B(O)O   32.8
CO[C@@]1(C(N)N)[C@@H](/C=C/Cc2nc(F)nc(NO)n2)[C@]1(N)B(O)O   38.4